Distorted molecules: calculated positions (Å) and forces (eV/Å, ±0.009); atoms in the order of the SMILES, hydrogens last

## C=C(CO/C=C\c1ccc(F)cc1)C1CCC1

Energy above the relaxed shape: 0.683 eV

atom x y z Fx Fy Fz
C1 3.228 1.034 1.542 -0.057 -0.012 -0.005
C2 1.919 0.789 1.441 0.040 0.015 0.016
C3 1.347 -0.522 1.898 0.013 -0.007 -0.010
O4 0.519 -1.123 0.898 -0.010 0.003 0.010
C5 1.194 -1.521 -0.209 0.043 -0.001 -0.001
C6 0.600 -1.966 -1.324 0.082 -0.096 -0.239
C7 -0.824 -2.103 -1.621 -0.462 0.837 2.161
C8 -1.817 -1.722 -0.606 -2.822 -3.962 -10.216
C9 -3.183 -1.918 -1.075 1.638 0.694 1.737
C10 -3.496 -2.409 -2.329 0.416 0.073 0.195
F11 -4.789 -2.557 -2.668 0.004 0.026 0.056
C12 -2.519 -2.754 -3.245 -0.026 -0.003 -0.018
C13 -1.190 -2.596 -2.881 -0.251 0.123 0.331
C14 0.928 1.766 0.902 0.023 -0.014 0.003
C15 -0.230 2.233 1.822 -0.013 -0.007 0.009
C16 -0.133 3.613 1.137 -0.047 0.007 -0.010
C17 1.303 3.249 0.703 0.021 -0.006 0.000
H18 3.908 0.286 1.927 0.005 -0.003 0.001
H19 3.648 1.985 1.248 0.007 0.005 0.001
H20 0.684 -0.375 2.749 0.000 -0.002 -0.003
H21 2.142 -1.215 2.187 -0.017 0.015 -0.002
H22 2.275 -1.463 -0.145 -0.009 -0.005 0.003
H23 1.280 -2.266 -2.111 0.050 0.005 0.012
H24 -1.595 -1.389 0.254 1.538 2.328 6.030
H25 -3.978 -1.662 -0.389 -0.200 -0.051 -0.118
H26 -2.801 -3.135 -4.215 0.002 -0.002 -0.009
H27 -0.415 -2.861 -3.588 0.016 0.027 0.071
H28 0.496 1.368 -0.020 -0.002 0.001 -0.004
H29 -1.173 1.693 1.769 0.011 0.006 0.000
H30 0.102 2.286 2.859 -0.003 -0.001 -0.003
H31 -0.267 4.497 1.755 0.002 0.008 0.007
H32 -0.802 3.672 0.280 0.016 -0.004 0.011
H33 2.026 3.569 1.454 -0.006 0.001 -0.003
H34 1.642 3.563 -0.281 0.001 0.003 -0.012

## C#CCC#Cc1cccs1

Energy above the relaxed shape: 6.354 eV

atom x y z Fx Fy Fz
C1 2.359 1.868 -3.237 -0.316 0.428 -0.781
C2 2.539 1.388 -2.167 0.117 -2.637 4.062
C3 2.643 0.563 -0.797 0.490 15.669 -1.166
C4 1.512 0.258 -0.217 -7.767 -2.338 3.175
C5 0.466 -0.189 0.228 -1.910 -0.369 1.589
C6 -0.941 -0.634 0.922 16.775 0.329 1.336
C7 -1.941 -0.366 0.382 -15.523 -1.966 0.677
C8 -3.156 -0.987 1.339 1.203 0.499 -1.244
C9 -2.624 -1.537 2.482 4.335 5.553 -8.440
S10 -0.858 -1.143 2.442 -0.488 -2.842 4.130
H11 2.033 2.279 -4.130 -0.043 0.521 -1.003
H12 3.262 1.398 -0.049 -1.337 -2.419 -1.922
H13 3.155 -0.143 -0.941 7.757 -9.877 -2.068
H14 -2.190 0.155 -0.375 -1.322 3.099 -5.425
H15 -4.233 -1.011 1.015 1.370 0.045 0.457
H16 -2.965 -1.953 3.239 -3.337 -3.694 6.622